**Conformers (calculated, isolated molecules, atoms numbered as in the SMILES, hydrogens last, from a machine-learned potential, ±0.4 kJ/mol)**

C[C@H](Cc1ccncc1)OC(=O)CC(F)(F)F

{"conformer": "1", "shape": "C1-C2-C3-C4 179°; C2-C3-C4-C5 -83°; C1-C2-O10-C11 -86°; C2-O10-C11-O12 1°; O10-C11-C13-C14 -38°", "relative_energy_kj_per_mol": 0.0}
{"conformer": "2", "shape": "C1-C2-C3-C4 73°; C2-C3-C4-C5 75°; C1-C2-O10-C11 -158°; C2-O10-C11-O12 3°; O10-C11-C13-C14 90°", "relative_energy_kj_per_mol": 0.5}
{"conformer": "3", "shape": "C1-C2-C3-C4 179°; C2-C3-C4-C5 -80°; C1-C2-O10-C11 -85°; C2-O10-C11-O12 -1°; O10-C11-C13-C14 -85°", "relative_energy_kj_per_mol": 1.2}
{"conformer": "4", "shape": "C1-C2-C3-C4 72°; C2-C3-C4-C5 -104°; C1-C2-O10-C11 -156°; C2-O10-C11-O12 -2°; O10-C11-C13-C14 -88°", "relative_energy_kj_per_mol": 1.5}
{"conformer": "5", "shape": "C1-C2-C3-C4 179°; C2-C3-C4-C5 -78°; C1-C2-O10-C11 -86°; C2-O10-C11-O12 3°; O10-C11-C13-C14 -167°", "relative_energy_kj_per_mol": 2.0}

C[C@H](Cc1ccncc1)OC(=O)CC=O

{"conformer": "1", "shape": "C1-C2-C3-C4 179°; C2-C3-C4-C5 -82°; C1-C2-O10-C11 -90°; C2-O10-C11-O12 4°; O10-C11-C13-C14 59°", "relative_energy_kj_per_mol": 0.0}
{"conformer": "2", "shape": "C1-C2-C3-C4 71°; C2-C3-C4-C5 71°; C1-C2-O10-C11 -158°; C2-O10-C11-O12 6°; O10-C11-C13-C14 83°", "relative_energy_kj_per_mol": 0.2}
{"conformer": "3", "shape": "C1-C2-C3-C4 72°; C2-C3-C4-C5 -103°; C1-C2-O10-C11 -156°; C2-O10-C11-O12 0°; O10-C11-C13-C14 173°", "relative_energy_kj_per_mol": 1.7}
{"conformer": "4", "shape": "C1-C2-C3-C4 177°; C2-C3-C4-C5 -92°; C1-C2-O10-C11 -88°; C2-O10-C11-O12 5°; O10-C11-C13-C14 -24°", "relative_energy_kj_per_mol": 3.0}
{"conformer": "5", "shape": "C1-C2-C3-C4 177°; C2-C3-C4-C5 -85°; C1-C2-O10-C11 -85°; C2-O10-C11-O12 1°; O10-C11-C13-C14 172°", "relative_energy_kj_per_mol": 3.1}

C[C@H](Cc1ccncc1)OC(=O)CS

{"conformer": "1", "shape": "C1-C2-C3-C4 -55°; C2-C3-C4-C5 95°; C1-C2-O10-C11 -155°; C2-O10-C11-O12 2°; O10-C11-C13-S14 101°", "relative_energy_kj_per_mol": 0.0}
{"conformer": "2", "shape": "C1-C2-C3-C4 71°; C2-C3-C4-C5 -107°; C1-C2-O10-C11 -158°; C2-O10-C11-O12 3°; O10-C11-C13-S14 74°", "relative_energy_kj_per_mol": 1.1}
{"conformer": "3", "shape": "C1-C2-C3-C4 -59°; C2-C3-C4-C5 89°; C1-C2-O10-C11 -157°; C2-O10-C11-O12 -2°; O10-C11-C13-S14 72°", "relative_energy_kj_per_mol": 1.2}
{"conformer": "4", "shape": "C1-C2-C3-C4 -174°; C2-C3-C4-C5 122°; C1-C2-O10-C11 -125°; C2-O10-C11-O12 5°; O10-C11-C13-S14 87°", "relative_energy_kj_per_mol": 1.3}
{"conformer": "5", "shape": "C1-C2-C3-C4 71°; C2-C3-C4-C5 -107°; C1-C2-O10-C11 -157°; C2-O10-C11-O12 2°; O10-C11-C13-S14 -148°", "relative_energy_kj_per_mol": 2.2}

CCC(=O)O[C@H](C)CC(C)=O

{"conformer": "1", "shape": "C1-C2-C3-O4 0°; C2-C3-O5-C6 179°; C3-O5-C6-C7 -160°; O5-C6-C8-C9 -169°; C6-C8-C9-C10 180°", "relative_energy_kj_per_mol": 0.0}
{"conformer": "2", "shape": "C1-C2-C3-O4 2°; C2-C3-O5-C6 -175°; C3-O5-C6-C7 -86°; O5-C6-C8-C9 -66°; C6-C8-C9-C10 164°", "relative_energy_kj_per_mol": 0.5}
{"conformer": "3", "shape": "C1-C2-C3-O4 0°; C2-C3-O5-C6 -180°; C3-O5-C6-C7 -159°; O5-C6-C8-C9 -162°; C6-C8-C9-C10 90°", "relative_energy_kj_per_mol": 2.0}
{"conformer": "4", "shape": "C1-C2-C3-O4 -2°; C2-C3-O5-C6 179°; C3-O5-C6-C7 -81°; O5-C6-C8-C9 -168°; C6-C8-C9-C10 -175°", "relative_energy_kj_per_mol": 2.2}
{"conformer": "5", "shape": "C1-C2-C3-O4 -103°; C2-C3-O5-C6 -172°; C3-O5-C6-C7 -88°; O5-C6-C8-C9 -66°; C6-C8-C9-C10 169°", "relative_energy_kj_per_mol": 2.9}

CCC(=O)O[C@H](C)CCC(=O)O

{"conformer": "1", "shape": "C1-C2-C3-O4 -6°; C2-C3-O5-C6 179°; C3-O5-C6-C7 -82°; O5-C6-C8-C9 -63°; C6-C8-C9-C10 -71°", "relative_energy_kj_per_mol": 0.0}
{"conformer": "2", "shape": "C1-C2-C3-O4 -7°; C2-C3-O5-C6 178°; C3-O5-C6-C7 -81°; O5-C6-C8-C9 60°; C6-C8-C9-C10 -178°", "relative_energy_kj_per_mol": 4.9}
{"conformer": "3", "shape": "C1-C2-C3-O4 -100°; C2-C3-O5-C6 -177°; C3-O5-C6-C7 -137°; O5-C6-C8-C9 -62°; C6-C8-C9-C10 -177°", "relative_energy_kj_per_mol": 5.3}
{"conformer": "4", "shape": "C1-C2-C3-O4 1°; C2-C3-O5-C6 -179°; C3-O5-C6-C7 -156°; O5-C6-C8-C9 -173°; C6-C8-C9-C10 178°", "relative_energy_kj_per_mol": 5.6}
{"conformer": "5", "shape": "C1-C2-C3-O4 0°; C2-C3-O5-C6 179°; C3-O5-C6-C7 -153°; O5-C6-C8-C9 59°; C6-C8-C9-C10 -178°", "relative_energy_kj_per_mol": 6.0}

CCC(=O)O[C@H](C)CCc1ccccc1

{"conformer": "1", "shape": "C1-C2-C3-O4 -8°; C2-C3-O5-C6 -178°; C3-O5-C6-C7 -100°; O5-C6-C8-C9 -77°; C6-C8-C9-C10 62°", "relative_energy_kj_per_mol": 0.0}
{"conformer": "2", "shape": "C1-C2-C3-O4 5°; C2-C3-O5-C6 -178°; C3-O5-C6-C7 -82°; O5-C6-C8-C9 -58°; C6-C8-C9-C10 -59°", "relative_energy_kj_per_mol": 0.3}
{"conformer": "3", "shape": "C1-C2-C3-O4 -103°; C2-C3-O5-C6 -178°; C3-O5-C6-C7 -82°; O5-C6-C8-C9 -60°; C6-C8-C9-C10 -60°", "relative_energy_kj_per_mol": 2.4}
{"conformer": "4", "shape": "C1-C2-C3-O4 -9°; C2-C3-O5-C6 178°; C3-O5-C6-C7 -112°; O5-C6-C8-C9 -70°; C6-C8-C9-C10 -74°", "relative_energy_kj_per_mol": 2.7}
{"conformer": "5", "shape": "C1-C2-C3-O4 124°; C2-C3-O5-C6 -180°; C3-O5-C6-C7 -83°; O5-C6-C8-C9 -60°; C6-C8-C9-C10 -61°", "relative_energy_kj_per_mol": 3.9}